## Conformers of CC(C)[C@]1(N(C)C2CCC2)CCC[C@@H](C)[C@@H]1N, calculated (gas phase, atoms numbered as in the SMILES, hydrogens last, ±0.004 eV)

| conformer | shape | energy above the lowest (eV) |
| --- | --- | --- |
| 1 | C1-C2-C4-N5 145°; C2-C4-N5-C6 60°; C4-N5-C7-C8 -162°; C14-C16-N17-H46 -47°; C2 on C4 equatorial; N5 on C4 axial; C15 on C14 axial; N17 on C16 axial | 0.000 |
| 2 | C1-C2-C4-N5 -164°; C2-C4-N5-C6 -156°; C4-N5-C7-C8 103°; C14-C16-N17-H46 75°; C2 on C4 axial; N5 on C4 equatorial; C15 on C14 equatorial; N17 on C16 equatorial | 0.059 |
| 3 | C1-C2-C4-N5 145°; C2-C4-N5-C6 61°; C4-N5-C7-C8 -160°; C14-C16-N17-H46 -57°; C2 on C4 equatorial; N5 on C4 axial; C15 on C14 axial; N17 on C16 axial | 0.061 |
| 4 | C1-C2-C4-N5 -76°; C2-C4-N5-C6 -82°; C4-N5-C7-C8 171°; C14-C16-N17-H46 62°; C2 on C4 equatorial; N5 on C4 axial; C15 on C14 axial; N17 on C16 axial | 0.062 |
| 5 | C1-C2-C4-N5 -147°; C2-C4-N5-C6 -167°; C4-N5-C7-C8 76°; C14-C16-N17-H46 -62°; C2 on C4 axial; N5 on C4 equatorial; C15 on C14 equatorial; N17 on C16 equatorial | 0.071 |